**Vibrations, computed (gas phase, harmonic)**

COC(=O)/C=C/[C@H](O)S, C5H8O3S:

Frequencies (harmonic, cm-1): 40, 77, 108, 133, 161, 214, 230, 277, 290, 328, 355, 410, 506, 572, 664, 735, 761, 876, 880, 934, 995, 1016, 1086, 1148, 1186, 1211, 1221, 1282, 1308, 1323, 1328, 1410, 1480, 1496, 1509, 1696, 1783, 2698, 3018, 3065, 3147, 3178, 3205, 3229, 3837
Zero-point energy: 3.497 eV
Entropy at 298.15 K (vibrations below 60 cm^-1 counted as 60): 425.2 J/(mol K)
Rotational constants (GHz): 3.000, 0.580, 0.516

COC(=O)/C=C\[C@H](O)S, C5H8O3S:

Frequencies (harmonic, cm-1): 39, 59, 139, 166, 194, 224, 254, 278, 357, 370, 423, 455, 616, 632, 682, 732, 804, 837, 897, 951, 962, 1006, 1043, 1145, 1186, 1219, 1241, 1278, 1284, 1348, 1441, 1483, 1488, 1498, 1507, 1685, 1742, 2699, 3070, 3089, 3154, 3168, 3187, 3208, 3639
Zero-point energy: 3.526 eV
Entropy at 298.15 K (vibrations below 60 cm^-1 counted as 60): 413.5 J/(mol K)
Rotational constants (GHz): 2.911, 0.712, 0.690

CS[C@]1(O)CO[C@H](C(=O)CCO)C1, C8H14O4S:

Frequencies (harmonic, cm-1): 28, 52, 66, 84, 105, 148, 162, 192, 214, 242, 260, 304, 330, 361, 386, 409, 446, 487, 512, 523, 589, 595, 659, 736, 742, 774, 879, 918, 940, 956, 973, 976, 985, 1018, 1048, 1069, 1102, 1123, 1134, 1153, 1168, 1191, 1226, 1245, 1258, 1290, 1315, 1348, 1355, 1370, 1397, 1399, 1404, 1426, 1442, 1479, 1494, 1498, 1512, 1529, 1754, 3027, 3027, 3033, 3046, 3052, 3075, 3096, 3108, 3125, 3135, 3146, 3152, 3806, 3812
Zero-point energy: 6.039 eV
Entropy at 298.15 K (vibrations below 60 cm^-1 counted as 60): 498.1 J/(mol K)
Rotational constants (GHz): 1.243, 0.440, 0.398

Clc1ccccc1NCn1nnnc1Cl, C8H7Cl2N5:

Frequencies (harmonic, cm-1): 20, 27, 54, 117, 143, 175, 218, 251, 271, 299, 383, 411, 422, 445, 505, 523, 541, 564, 624, 685, 701, 723, 726, 758, 772, 817, 863, 952, 988, 992, 1021, 1063, 1071, 1097, 1143, 1152, 1177, 1190, 1219, 1271, 1297, 1316, 1334, 1350, 1398, 1464, 1477, 1486, 1504, 1515, 1558, 1632, 1651, 3096, 3153, 3195, 3205, 3212, 3220, 3602
Zero-point energy: 4.218 eV
Entropy at 298.15 K (vibrations below 60 cm^-1 counted as 60): 472.6 J/(mol K)
Rotational constants (GHz): 0.728, 0.367, 0.284

CC(=O)C[C@](N)(C#N)CO, C6H10N2O2:

Frequencies (harmonic, cm-1): 43, 78, 122, 135, 145, 160, 225, 264, 324, 350, 385, 413, 471, 480, 536, 546, 570, 656, 764, 829, 866, 934, 962, 992, 1009, 1063, 1101, 1123, 1185, 1200, 1236, 1296, 1340, 1378, 1394, 1413, 1441, 1450, 1473, 1486, 1516, 1661, 1774, 2276, 3010, 3044, 3051, 3096, 3112, 3117, 3168, 3490, 3575, 3757
Zero-point energy: 4.432 eV
Entropy at 298.15 K (vibrations below 60 cm^-1 counted as 60): 431.5 J/(mol K)
Rotational constants (GHz): 1.724, 1.004, 0.812

C=C(CO/C=C/C(C)=O)[C@H]1CO1, C9H12O3:

Frequencies (harmonic, cm-1): 34, 43, 50, 97, 109, 142, 155, 177, 218, 258, 309, 332, 389, 452, 502, 546, 583, 608, 675, 750, 782, 843, 852, 882, 927, 954, 982, 989, 996, 1024, 1034, 1048, 1054, 1103, 1160, 1174, 1234, 1253, 1275, 1283, 1301, 1317, 1364, 1399, 1401, 1447, 1458, 1481, 1492, 1511, 1527, 1673, 1710, 1728, 3016, 3047, 3083, 3115, 3119, 3122, 3156, 3165, 3206, 3215, 3216, 3254
Zero-point energy: 5.319 eV
Entropy at 298.15 K (vibrations below 60 cm^-1 counted as 60): 474.9 J/(mol K)
Rotational constants (GHz): 2.642, 0.327, 0.305